**Computed bonds broken and formed (isolated molecules, 298.15 K, bond dissociation enthalpies in kcal/mol, from a machine-learned potential, ±0.5 kcal/mol)**

CC(=O)C(CF)CC=O + C → CC=O + CC(=O)C(C)CF: ΔH 4.0 kcal/mol
  broken: C-C in CC(=O)C(CF)CC=O 85.1, C-H in C 104.7
  formed: C-C in CC=O 84.4, C-H in CC(=O)C(C)CF 101.4